# Computed heats of reaction (gas phase, 298.15 K, ±2 to 5 kJ/mol)

reaction: type | reaction enthalpy (kJ/mol) | ΔG (kJ/mol)
- O=[N+]([O-])c1c(OC(F)(F)F)cccc1C(O)N1CCCCC1 + ClCl = O=[N+]([O-])c1c(OC(F)(F)F)cccc1C(O)N1CCC(Cl)CC1 + Cl: chlorination of a saturated carbon | -134.2 | -130.4
- CC(=O)OC(CF)=NO + C = CC + O=COC(CF)=NO: exchange of groups with methane | 46.0 | 44.8
- C=CCCCC(Br)Br + Br = CC(Br)CCCC(Br)Br: addition of hydrogen bromide to the C=C bond | -81.3 | -36.4
- O=C(NC1CCC2CCCCC2C1)c1n[nH]cc1[N+](=O)[O-] + 3 [H][H] = Nc1c[nH]nc1C(=O)NC1CCC2CCCCC2C1 + 2 O: reduction of the nitro group with hydrogen | -474.2 | -464.7
- O=C(CCCO)N=Cc1ccc([N+](=O)[O-])cc1 = C=CCC(=O)N=Cc1ccc([N+](=O)[O-])cc1 + O: loss of water | 44.2 | -5.8
- C1CCC2NSCC2C1 + ClCl = ClC12CCCCC1NSC2 + Cl: chlorination of a saturated carbon | -137.1 | -132.7
- C=C(C)CC(N)=S + O = CC(C)(O)CC(N)=S: addition of water to the C=C bond | -60.6 | -10.7